Computed tautomeric equilibria (gas phase, 298.15 K, ±2 kJ/mol):

tautomer A	tautomer B	ΔH (A to B) (kJ/mol)	ΔG (A to B) (kJ/mol)
C#CCCC(=S)OCc1ccc(C(F)(F)F)cc1	C#CCC=C(S)OCc1ccc(C(F)(F)F)cc1	63	58
C#CCCOC(=S)CC(=C)C	C#CCCOC(S)=CC(=C)C	49	49
C#CCCOC(=S)CC(C)C	C#CCCOC(S)=CC(C)C	65	59